Computed proton affinities of C#CC1COC(=O)C1OC (gas phase, 298.15 K, ±2 kJ/mol)

{"ion_formed": "C#CC1COC(=[OH+])C1OC", "atom": "O", "proton_affinity_kj_per_mol": 835.6}
{"ion_formed": "C#CC1COC(=O)C1[OH+]C", "atom": "O", "proton_affinity_kj_per_mol": 793.7}